Geometry and vibrations, computed (isolated molecules, Å, at the energy minimum):

**C1CC[C@@H]2CCS[C@@H]2CNC1, C9H17NS**

28
C9H17NS
C -2.2681 -1.4331 -0.1481
C -0.9706 -1.6831 0.6135
C -0.3962 -0.4217 1.2761
C 1.0111 -0.0632 0.8098
C 1.4842 1.2718 1.3739
C 2.8621 1.5283 0.7900
S 2.7588 0.9643 -0.9376
C 1.2074 0.0123 -0.7173
C 0.0857 0.6615 -1.5392
N -0.9782 -0.2607 -1.9391
C -2.1929 -0.2616 -1.1262
H -2.5317 -2.3379 -0.6984
H -3.0833 -1.2373 0.5545
H -1.1439 -2.4580 1.3603
H -0.2410 -2.0903 -0.0862
H -1.0529 0.4326 1.0967
H -0.3658 -0.5425 2.3605
H 1.6986 -0.8373 1.1680
H 1.5071 1.2597 2.4649
H 0.7955 2.0610 1.0623
H 3.6231 0.9533 1.3153
H 3.1426 2.5786 0.8020
H 1.3777 -0.9799 -1.1322
H -0.3095 1.5345 -1.0018
H 0.5462 1.0435 -2.4496
H -1.2230 -0.0633 -2.8953
H -2.2877 0.6872 -0.5850
H -3.0552 -0.3184 -1.7918

Harmonic vibrations (cm^-1): 76, 108, 169, 202, 220, 248, 267, 316, 349, 403, 445, 456, 509, 540, 558, 676, 710, 724, 790, 825, 837, 858, 887, 937, 956, 988, 1009, 1012, 1037, 1063, 1085, 1101, 1119, 1140, 1174, 1179, 1203, 1214, 1219, 1240, 1278, 1290, 1300, 1307, 1331, 1346, 1366, 1371, 1384, 1387, 1393, 1405, 1424, 1474, 1485, 1487, 1490, 1501, 1503, 1509, 1519, 2973, 2986, 3008, 3023, 3034, 3039, 3053, 3061, 3065, 3071, 3080, 3082, 3086, 3090, 3098, 3123, 3586
Zero-point energy: 669.1 kJ/mol
Entropy at 298.15 K (vibrations below 60 cm^-1 counted as 60): 415.1 J/(mol K)
Rotational constants (GHz): 1.794, 0.674, 0.550

**C1CC[C@@H]2CCS[C@@H]2OC1, C8H14OS**

24
C8H14OS
C -0.0859 2.4165 -0.2234
C -0.2220 1.4627 -1.4083
C -0.9404 0.1622 -1.0421
C -0.0649 -0.9269 -0.4243
C -0.8772 -1.9605 0.3465
C 0.1210 -2.8929 1.0103
S 1.4747 -1.8172 1.5830
C 0.9900 -0.4012 0.5552
O 0.5161 0.6465 1.3751
C 0.8449 1.9352 0.8741
H 0.2799 3.3882 -0.5650
H -1.0775 2.5813 0.2042
H 0.7604 1.2469 -1.8400
H -0.7924 1.9702 -2.1875
H -1.4120 -0.2593 -1.9319
H -1.7494 0.3996 -0.3469
H 0.4859 -1.4410 -1.2198
H -1.5639 -2.5049 -0.3035
H -1.4630 -1.4435 1.1093
H 0.5152 -3.6203 0.3023
H -0.2956 -3.4206 1.8646
H 1.8814 -0.0550 0.0260
H 1.8801 1.9266 0.5129
H 0.7944 2.6073 1.7295

Harmonic vibrations (cm^-1): 70, 129, 194, 249, 264, 292, 325, 393, 404, 479, 516, 522, 616, 710, 784, 806, 842, 872, 887, 906, 948, 954, 993, 1012, 1039, 1058, 1081, 1102, 1130, 1142, 1182, 1208, 1224, 1238, 1251, 1290, 1301, 1314, 1320, 1366, 1368, 1379, 1395, 1398, 1404, 1422, 1480, 1485, 1496, 1498, 1502, 1508, 2995, 3011, 3019, 3028, 3030, 3037, 3043, 3062, 3070, 3076, 3078, 3095, 3098, 3126
Zero-point energy: 559.3 kJ/mol
Entropy at 298.15 K (vibrations below 60 cm^-1 counted as 60): 390.5 J/(mol K)
Rotational constants (GHz): 2.135, 0.905, 0.703

**C1CC[C@@H]2CCS[C@H]2OC1, C8H14OS**

24
C8H14OS
C -1.3898 1.3730 -1.2712
C -0.7336 0.1433 -1.9024
C -0.5224 -1.0055 -0.9134
C 0.5325 -0.7295 0.1468
C 0.6788 -1.8072 1.2068
C 1.6888 -1.2680 2.2143
S 1.2944 0.5000 2.4127
C 0.2842 0.5781 0.8931
O 0.6606 1.6827 0.1086
C -0.4249 2.3181 -0.5539
H -2.1723 1.0386 -0.5864
H -1.8945 1.9626 -2.0391
H 0.2210 0.4214 -2.3558
H -1.3732 -0.2165 -2.7096
H -1.4759 -1.2269 -0.4214
H -0.2388 -1.9063 -1.4621
H 1.5012 -0.5912 -0.3456
H -0.2830 -1.9754 1.6975
H 1.0109 -2.7555 0.7817
H 2.7061 -1.3753 1.8409
H 1.6175 -1.7528 3.1844
H -0.7635 0.6749 1.1925
H 0.0544 2.9772 -1.2757
H -0.9786 2.9403 0.1573

Harmonic vibrations (cm^-1): 75, 136, 175, 205, 270, 310, 315, 353, 409, 465, 492, 538, 556, 706, 790, 802, 851, 858, 882, 924, 943, 963, 996, 1027, 1028, 1077, 1090, 1120, 1131, 1161, 1170, 1203, 1211, 1244, 1271, 1291, 1299, 1306, 1316, 1355, 1369, 1374, 1395, 1402, 1406, 1418, 1486, 1490, 1493, 1502, 1504, 1515, 3006, 3008, 3016, 3025, 3033, 3035, 3038, 3063, 3065, 3072, 3082, 3089, 3102, 3127
Zero-point energy: 558.8 kJ/mol
Entropy at 298.15 K (vibrations below 60 cm^-1 counted as 60): 392.7 J/(mol K)
Rotational constants (GHz): 2.032, 0.933, 0.686